# Torsional energies (calculated, isolated molecules, the rest relaxed at each angle, atoms numbered as in the SMILES, hydrogens last, from a machine-learned potential, ±0.004 eV)

## O=C[C@@H]1COC(=O)C1

O1-C2-C3-C4 angle (degrees): energy (eV)
0: 0.008
60: 0.103
120: 0.000
180: 0.061
240: 0.038
300: 0.045

## CC(=O)CC(C)=S

C2-C4-C5-C6 angle (degrees): energy (eV)
0: 0.130
60: 0.013
120: 0.048
180: 0.043
240: 0.048
300: 0.013